Computed bond dissociation enthalpy by substituent (isolated molecules, 298.15 K, ±0.4 kcal/mol):

substituent: molecule | product | bond dissociation enthalpy (kcal/mol)
methylsulfinyl: CS(=O)C(=N)CCl | CS(=O)C(=N)[CH]Cl + [H] | 87.9
carboxy: N=C(CCl)C(=O)O | N=C([CH]Cl)C(=O)O + [H] | 88.0
ethynyl: C#CC(=N)CCl | C#CC(=N)[CH]Cl + [H] | 88.1
ethyl: CCC(=N)CCl | CCC(=N)[CH]Cl + [H] | 88.4
phenyl: N=C(CCl)c1ccccc1 | N=C([CH]Cl)c1ccccc1 + [H] | 88.9